# Bond dissociation enthalpies, computed (gas phase, 298.15 K, ±0.02 eV)

## CSC1CCCC1C(C)C

bond,radicals formed,bond dissociation enthalpy (eV)
C-S,[CH3] (methyl radical) + CC(C)C1CCCC1[S],3.197
C-S,C[S] + CC(C)C1[CH]CCC1,3.076
C-C,CSC1[CH]CCC1 + C[CH]C (isopropyl radical),3.676
C-C,C[CH]C1CCCC1SC + [CH3] (methyl radical),3.854
C-H,[CH2]SC1CCCC1C(C)C + [H] (hydrogen atom),4.045
C-H,CS[C]1CCCC1C(C)C + [H] (hydrogen atom),3.977
C-H,CSC1[CH]CCC1C(C)C + [H] (hydrogen atom),4.179
C-H,CSC1C[CH]CC1C(C)C + [H] (hydrogen atom),4.240
C-H,CSC1CC[CH]C1C(C)C + [H] (hydrogen atom),4.245
C-H,CSC1CCC[C]1C(C)C + [H] (hydrogen atom),4.092
C-H,CSC1CCCC1[C](C)C + [H] (hydrogen atom),4.230
C-H,[CH2]C(C)C1CCCC1SC + [H] (hydrogen atom),4.422

## COCN(C)C(=O)CF

bond,radicals formed,bond dissociation enthalpy (eV)
C-O,[CH3] (methyl radical) + CN(C[O])C(=O)CF,3.659
C-O,C[O] (methoxy radical) + [CH2]N(C)C(=O)CF,3.552
C-N,[CH2]OC + C[N]C(=O)CF,3.921
C-N,COC[N]C(=O)CF + [CH3] (methyl radical),3.941
C-N,C[N]COC + O=[C]CF,3.981
C-C,COCN(C)[C]=O + [CH2]F,3.598
C-F,[CH2]C(=O)N(C)COC + [F] (fluorine atom),4.563
C-H,[CH2]OCN(C)C(=O)CF + [H] (hydrogen atom),4.191
C-H,CO[CH]N(C)C(=O)CF + [H] (hydrogen atom),4.123
C-H,[CH2]N(COC)C(=O)CF + [H] (hydrogen atom),4.090
C-H,COCN(C)C(=O)[CH]F + [H] (hydrogen atom),4.088